Calculated bonds broken and formed (gas phase, 298.15 K, bond dissociation enthalpies in kcal/mol, ±0.4 kcal/mol)

CC(C)(Cl)CBr + [H][H] -> CC(Cl)CBr + C
Broken: C-C in CC(C)(Cl)CBr 85.2, H-H in [H][H] 104.1
Formed: C-H in CC(Cl)CBr 93.5, C-H in C 104.7
ΔH = 189.3 - 198.2 = -8.9 kcal/mol